## Conformers, calculated (gas phase, atoms numbered as in the SMILES, hydrogens last, ±0.1 kcal/mol)

### C#C/C=C/C=C\C=C/c1ccc(C(F)(F)F)cc1

conformer	shape	relative energy (kcal/mol)
1	C3-C4-C5-C6 178°; C5-C6-C7-C8 174°; C7-C8-C9-C10 -40°; C11-C12-C13-F14 -165°	0.00
2	C3-C4-C5-C6 -170°; C5-C6-C7-C8 48°; C7-C8-C9-C10 -140°; C11-C12-C13-F14 154°	2.52
3	C3-C4-C5-C6 -170°; C5-C6-C7-C8 48°; C7-C8-C9-C10 -139°; C11-C12-C13-F14 104°	2.54
4	C3-C4-C5-C6 173°; C5-C6-C7-C8 -49°; C7-C8-C9-C10 147°; C11-C12-C13-F14 146°	2.57
5	C3-C4-C5-C6 35°; C5-C6-C7-C8 -168°; C7-C8-C9-C10 35°; C11-C12-C13-F14 -12°	2.73

### C#C/C=C/C=C/C=C/c1ccc(Cl)cc1

conformer	shape	relative energy (kcal/mol)
1	C3-C4-C5-C6 -180°; C5-C6-C7-C8 -179°; C7-C8-C9-C10 0°	0.00
2	C3-C4-C5-C6 20°; C5-C6-C7-C8 -179°; C7-C8-C9-C10 -178°	3.31
3	C3-C4-C5-C6 179°; C5-C6-C7-C8 -24°; C7-C8-C9-C10 168°	3.33
4	C3-C4-C5-C6 27°; C5-C6-C7-C8 28°; C7-C8-C9-C10 12°	6.55

### C#C/C=C/C=C\C=C/c1ccc(Cl)cc1

conformer	shape	relative energy (kcal/mol)
1	C3-C4-C5-C6 179°; C5-C6-C7-C8 173°; C7-C8-C9-C10 144°	0.00
2	C3-C4-C5-C6 -171°; C5-C6-C7-C8 48°; C7-C8-C9-C10 -141°	2.69
3	C3-C4-C5-C6 -35°; C5-C6-C7-C8 169°; C7-C8-C9-C10 146°	2.76

### C#C/C=C/C=C\C=C\c1ccc(Cl)cc1

conformer	shape	relative energy (kcal/mol)
1	C3-C4-C5-C6 180°; C5-C6-C7-C8 180°; C7-C8-C9-C10 -178°	0.00
2	C3-C4-C5-C6 174°; C5-C6-C7-C8 -38°; C7-C8-C9-C10 -13°	3.35

### C#C/C=C/C=C/C=C\c1ccc([N+](=O)[O-])cc1

conformer	shape	relative energy (kcal/mol)
1	C3-C4-C5-C6 179°; C5-C6-C7-C8 176°; C7-C8-C9-C10 142°; C11-C12-N13-O14 180°	0.00
2	C3-C4-C5-C6 21°; C5-C6-C7-C8 -176°; C7-C8-C9-C10 41°; C11-C12-N13-O14 -180°	3.21
3	C3-C4-C5-C6 -21°; C5-C6-C7-C8 -176°; C7-C8-C9-C10 41°; C11-C12-N13-O14 179°	3.26
4	C3-C4-C5-C6 178°; C5-C6-C7-C8 35°; C7-C8-C9-C10 45°; C11-C12-N13-O14 1°	3.86

### C#C/C=C/C=C\C=C/c1ccc([N+](=O)[O-])cc1

conformer	shape	relative energy (kcal/mol)
1	C3-C4-C5-C6 -179°; C5-C6-C7-C8 -173°; C7-C8-C9-C10 -143°; C11-C12-N13-O14 -1°	0.00
2	C3-C4-C5-C6 -168°; C5-C6-C7-C8 47°; C7-C8-C9-C10 -139°; C11-C12-N13-O14 179°	2.38
3	C3-C4-C5-C6 171°; C5-C6-C7-C8 -49°; C7-C8-C9-C10 142°; C11-C12-N13-O14 0°	2.39